Conformers, computed (isolated molecules, atoms numbered as in the SMILES, hydrogens last, from a machine-learned potential, ±0.1 kcal/mol)

CC(C)(C)[C@H]1CCCC[C@@H]1OCN1CCCCC1:

{"conformer": "1", "shape": "C1-C2-C5-C6 -174°; C9-C10-O11-C12 84°; C10-O11-C12-N13 -178°; O11-C12-N13-C14 -63°", "energy_above_the_lowest_kcal_per_mol": 0.00}
{"conformer": "2", "shape": "C1-C2-C5-C6 166°; C9-C10-O11-C12 154°; C10-O11-C12-N13 83°; O11-C12-N13-C14 66°", "energy_above_the_lowest_kcal_per_mol": 1.17}
{"conformer": "3", "shape": "C1-C2-C5-C6 41°; C9-C10-O11-C12 68°; C10-O11-C12-N13 162°; O11-C12-N13-C14 69°; C2 on C5 axial; O11 on C10 axial; C12 on N13 axial", "energy_above_the_lowest_kcal_per_mol": 2.73}
{"conformer": "4", "shape": "C1-C2-C5-C6 -173°; C9-C10-O11-C12 84°; C10-O11-C12-N13 -162°; O11-C12-N13-C14 69°", "energy_above_the_lowest_kcal_per_mol": 2.78}
{"conformer": "5", "shape": "C1-C2-C5-C6 -45°; C9-C10-O11-C12 90°; C10-O11-C12-N13 69°; O11-C12-N13-C14 -164°; C2 on C5 axial; O11 on C10 axial; C12 on N13 axial", "energy_above_the_lowest_kcal_per_mol": 3.49}

CC(C)(C)[C@H]1CCCC[C@H]1S(=O)(=O)c1ccccc1:

{"conformer": "1", "shape": "C1-C2-C5-C6 -48°; C9-C10-S11-O12 -156°; C10-S11-C14-C15 104°; C2 on C5 equatorial; S11 on C10 axial", "energy_above_the_lowest_kcal_per_mol": 0.00}
{"conformer": "2", "shape": "C1-C2-C5-C6 72°; C9-C10-S11-O12 101°; C10-S11-C14-C15 -120°; C2 on C5 equatorial; S11 on C10 axial", "energy_above_the_lowest_kcal_per_mol": 2.37}
{"conformer": "3", "shape": "C1-C2-C5-C6 35°; C9-C10-S11-O12 49°; C10-S11-C14-C15 101°; C2 on C5 axial; S11 on C10 equatorial", "energy_above_the_lowest_kcal_per_mol": 3.22}

CC(C)(C)[C@H]1CCCC[C@@H]1S(=O)(=O)c1ccccc1:

{"conformer": "1", "shape": "C1-C2-C5-C6 -79°; C9-C10-S11-O12 -78°; C10-S11-C14-C15 -78°; C2 on C5 axial; S11 on C10 axial", "energy_above_the_lowest_kcal_per_mol": 0.00}
{"conformer": "2", "shape": "C1-C2-C5-C6 169°; C9-C10-S11-O12 51°; C10-S11-C14-C15 -81°", "energy_above_the_lowest_kcal_per_mol": 0.67}
{"conformer": "3", "shape": "C1-C2-C5-C6 -81°; C9-C10-S11-O12 170°; C10-S11-C14-C15 80°; C2 on C5 axial; S11 on C10 axial", "energy_above_the_lowest_kcal_per_mol": 0.70}
{"conformer": "4", "shape": "C1-C2-C5-C6 -69°; C9-C10-S11-O12 176°; C10-S11-C14-C15 -99°", "energy_above_the_lowest_kcal_per_mol": 0.73}
{"conformer": "5", "shape": "C1-C2-C5-C6 51°; C9-C10-S11-O12 -57°; C10-S11-C14-C15 79°", "energy_above_the_lowest_kcal_per_mol": 0.73}